## Reaction enthalpies from bond strengths (computed, gas phase, 298.15 K, bond dissociation enthalpies in kcal/mol, from a machine-learned potential, ±0.6 kcal/mol)

COc1cccc2cc(Cl)[nH]c12 + chlorine (ClCl) → COc1cccc2c(Cl)c(Cl)[nH]c12 + hydrogen chloride (Cl)
Broken: C-H in COc1cccc2cc(Cl)[nH]c12 121.2, Cl-Cl in chlorine (ClCl) 57.8
Formed: C-Cl in COc1cccc2c(Cl)c(Cl)[nH]c12 102.7, H-Cl in hydrogen chloride (Cl) 103.0
ΔH = 179.0 - 205.7 = -26.7 kcal/mol

COc1cccc2cc(NC(C)=O)[nH]c12 + hydrogen fluoride (F) → CC(=O)Nc1cc2cccc(F)c2[nH]1 + methanol (CO)
Broken: C-O in COc1cccc2cc(NC(C)=O)[nH]c12 102.4, F-H in hydrogen fluoride (F) 136.3
Formed: C-F in CC(=O)Nc1cc2cccc(F)c2[nH]1 125.9, O-H in methanol (CO) 104.7
ΔH = 238.7 - 230.6 = 8.1 kcal/mol

COc1cccc2cc(SC)[nH]c12 + chloromethane (CCl) → methane (C) + COc1cc(Cl)cc2cc(SC)[nH]c12
Broken: H-C in COc1cccc2cc(SC)[nH]c12 112.8, C-Cl in chloromethane (CCl) 83.6
Formed: H-C in methane (C) 104.7, C-Cl in COc1cc(Cl)cc2cc(SC)[nH]c12 97.1
ΔH = 196.4 - 201.8 = -5.4 kcal/mol